Molecules relaxed and distorted, calculated positions (Å). Atoms in the order of the SMILES, hydrogens last

# OC/C=C/C=C/C=C\Cl

Relaxed:
atom x y z
O1 -0.074 4.194 -0.419
C2 0.715 3.233 0.273
C3 0.654 1.891 -0.377
C4 0.217 0.784 0.243
C5 0.150 -0.516 -0.386
C6 -0.284 -1.628 0.240
C7 -0.349 -2.913 -0.416
C8 -0.772 -4.060 0.130
Cl9 -1.323 -4.194 1.759
H10 -0.969 3.852 -0.471
H11 1.729 3.627 0.247
H12 0.410 3.154 1.321
H13 0.968 1.839 -1.414
H14 -0.102 0.847 1.279
H15 0.468 -0.581 -1.423
H16 -0.602 -1.571 1.273
H17 -0.030 -2.964 -1.450
H18 -0.803 -4.991 -0.412

8.2 kcal/mol higher:
atom x y z
O1 -0.031 4.199 -0.392
C2 0.716 3.236 0.278
C3 0.635 1.906 -0.383
C4 0.202 0.752 0.248
C5 0.154 -0.506 -0.380
C6 -0.271 -1.609 0.258
C7 -0.356 -2.917 -0.426
C8 -0.755 -4.079 0.118
Cl9 -1.351 -4.216 1.757
H10 -0.997 3.847 -0.465
H11 1.689 3.625 0.262
H12 0.413 3.118 1.330
H13 0.941 1.813 -1.432
H14 -0.088 0.843 1.279
H15 0.478 -0.581 -1.429
H16 -0.592 -1.602 1.254
H17 -0.029 -2.949 -1.422
H18 -0.796 -4.989 -0.420

# COC(=O)/C=C\CC=O

Relaxed:
atom x y z
C1 1.340 -2.658 -1.694
O2 1.378 -1.955 -0.448
C3 0.544 -0.904 -0.377
O4 -0.184 -0.574 -1.286
C5 0.653 -0.238 0.933
C6 -0.063 0.841 1.269
C7 -1.064 1.541 0.409
C8 -1.694 2.732 1.076
O9 -1.432 3.119 2.189
H10 0.345 -3.060 -1.870
H11 2.066 -3.456 -1.601
H12 1.602 -1.991 -2.511
H13 1.356 -0.668 1.631
H14 0.083 1.268 2.253
H15 -1.864 0.865 0.092
H16 -0.621 1.872 -0.534
H17 -2.444 3.263 0.465

3.7 kcal/mol higher:
atom x y z
C1 1.340 -2.658 -1.694
O2 1.378 -1.955 -0.448
C3 0.544 -0.904 -0.377
O4 -0.184 -0.574 -1.286
C5 0.653 -0.238 0.933
C6 -0.063 0.841 1.269
C7 -1.064 1.541 0.409
C8 -1.694 2.732 1.076
O9 -1.432 3.119 2.189
H10 0.246 -3.100 -1.888
H11 2.066 -3.456 -1.601
H12 1.602 -1.991 -2.511
H13 1.356 -0.668 1.631
H14 0.083 1.268 2.253
H15 -1.864 0.865 0.092
H16 -0.621 1.872 -0.534
H17 -2.444 3.263 0.465

# C#CCC(=O)OC(=O)CO

13.6 kcal/mol higher:
atom x y z
C1 -0.864 -2.342 -0.288
C2 -1.374 -1.261 -0.424
C3 -1.969 0.059 -0.597
C4 -1.028 1.077 -1.211
O5 -1.351 1.903 -2.000
O6 0.321 0.962 -0.875
C7 0.676 0.721 0.411
O8 -0.043 0.895 1.356
C9 2.173 0.325 0.443
O10 2.490 0.096 1.838
H11 -0.427 -3.303 -0.166
H12 -2.835 0.017 -1.252
H13 -2.287 0.452 0.369
H14 2.148 -0.712 -0.033
H15 2.738 0.951 -0.013
H16 1.709 0.248 2.381

Relaxed:
atom x y z
C1 -0.864 -2.342 -0.288
C2 -1.374 -1.261 -0.424
C3 -1.969 0.059 -0.597
C4 -1.028 1.077 -1.211
O5 -1.351 1.903 -2.000
O6 0.321 0.962 -0.875
C7 0.676 0.721 0.411
O8 -0.043 0.895 1.356
C9 2.095 0.239 0.505
O10 2.490 0.096 1.838
H11 -0.427 -3.303 -0.166
H12 -2.835 0.017 -1.252
H13 -2.287 0.452 0.369
H14 2.148 -0.712 -0.033
H15 2.738 0.951 -0.013
H16 1.709 0.248 2.381